Computed vibrations (isolated molecules, harmonic)

COCNC(=O)c1cccc(N(C)C)c1, C11H16N2O2

Frequencies (harmonic, cm-1): 26, 35, 60, 80, 106, 127, 138, 154, 172, 200, 222, 256, 286, 313, 326, 393, 409, 422, 464, 477, 515, 553, 582, 611, 670, 697, 756, 765, 804, 870, 883, 904, 946, 980, 983, 1011, 1058, 1086, 1112, 1125, 1135, 1152, 1162, 1172, 1184, 1196, 1207, 1234, 1269, 1293, 1339, 1350, 1357, 1385, 1427, 1450, 1473, 1480, 1490, 1497, 1499, 1500, 1504, 1516, 1519, 1533, 1541, 1554, 1625, 1656, 1736, 2985, 2992, 3019, 3066, 3084, 3089, 3094, 3136, 3137, 3146, 3148, 3182, 3198, 3223, 3233, 3662
Zero-point energy: 690.3 kJ/mol
Entropy at 298.15 K (vibrations below 60 cm^-1 counted as 60): 524.3 J/(mol K)
Rotational constants (GHz): 1.480, 0.266, 0.239

ClN1C=CC=CC1, C5H6ClN

Frequencies (harmonic, cm-1): 126, 242, 297, 357, 390, 551, 585, 675, 706, 750, 923, 940, 953, 972, 991, 1008, 1083, 1136, 1193, 1261, 1278, 1360, 1413, 1448, 1509, 1620, 1682, 2935, 3112, 3190, 3209, 3221, 3239
Zero-point energy: 265.3 kJ/mol
Entropy at 298.15 K (vibrations below 60 cm^-1 counted as 60): 331.0 J/(mol K)
Rotational constants (GHz): 5.409, 1.628, 1.280

CC(=O)Oc1ccc(C(=O)O)cn1, C8H7NO4

Frequencies (harmonic, cm-1): 30, 55, 66, 82, 95, 158, 198, 284, 299, 407, 418, 422, 507, 511, 588, 596, 599, 640, 676, 734, 758, 802, 847, 870, 947, 973, 1007, 1031, 1043, 1072, 1124, 1144, 1222, 1238, 1269, 1301, 1326, 1398, 1409, 1415, 1480, 1487, 1525, 1626, 1646, 1803, 1827, 3068, 3144, 3186, 3211, 3214, 3239, 3779
Zero-point energy: 381.6 kJ/mol
Entropy at 298.15 K (vibrations below 60 cm^-1 counted as 60): 456.2 J/(mol K)
Rotational constants (GHz): 2.791, 0.366, 0.337

C[S@](=O)CC(=O)O/N=C/C(=O)O, C5H7NO5S

Frequencies (harmonic, cm-1): 29, 68, 82, 129, 134, 143, 190, 237, 254, 280, 288, 324, 349, 410, 456, 518, 590, 631, 690, 702, 730, 775, 820, 861, 883, 949, 959, 969, 988, 1012, 1091, 1157, 1258, 1268, 1278, 1330, 1341, 1413, 1440, 1453, 1479, 1676, 1818, 1831, 3045, 3087, 3152, 3159, 3163, 3180, 3444
Zero-point energy: 344.0 kJ/mol
Entropy at 298.15 K (vibrations below 60 cm^-1 counted as 60): 464.5 J/(mol K)
Rotational constants (GHz): 1.256, 0.576, 0.436

C=C(C)CCCCc1ccccc1, C13H18

Frequencies (harmonic, cm-1): 20, 34, 51, 74, 102, 181, 192, 216, 261, 306, 354, 392, 411, 414, 440, 499, 550, 587, 629, 711, 715, 744, 762, 782, 821, 859, 862, 900, 910, 930, 965, 987, 999, 1004, 1018, 1026, 1037, 1050, 1068, 1076, 1100, 1110, 1168, 1175, 1194, 1198, 1232, 1272, 1303, 1315, 1332, 1347, 1358, 1368, 1375, 1411, 1416, 1451, 1479, 1486, 1490, 1494, 1498, 1498, 1513, 1533, 1631, 1653, 1704, 3016, 3023, 3025, 3032, 3034, 3058, 3068, 3079, 3082, 3086, 3125, 3139, 3165, 3170, 3184, 3193, 3206, 3227
Zero-point energy: 723.5 kJ/mol
Entropy at 298.15 K (vibrations below 60 cm^-1 counted as 60): 477.0 J/(mol K)
Rotational constants (GHz): 1.333, 0.445, 0.398

CCNC(=S)Nc1ccc(OC)cc1, C10H14N2OS

Frequencies (harmonic, cm-1): 24, 30, 61, 75, 98, 106, 174, 218, 229, 261, 269, 298, 351, 387, 428, 432, 433, 470, 485, 529, 561, 597, 639, 652, 715, 770, 778, 809, 828, 853, 872, 947, 960, 982, 1029, 1080, 1093, 1118, 1123, 1183, 1184, 1189, 1213, 1241, 1264, 1293, 1321, 1333, 1346, 1368, 1406, 1419, 1453, 1479, 1482, 1498, 1508, 1511, 1517, 1528, 1556, 1580, 1628, 1663, 3024, 3041, 3062, 3094, 3112, 3127, 3139, 3162, 3191, 3192, 3211, 3223, 3596, 3632
Zero-point energy: 608.5 kJ/mol
Entropy at 298.15 K (vibrations below 60 cm^-1 counted as 60): 505.3 J/(mol K)
Rotational constants (GHz): 1.397, 0.259, 0.242